**Isomers (calculated, gas phase, 298.15 K)**

C8H16O (±0.19 kcal/mol):

isomer: ΔH relative to the lowest isomer listed (kcal/mol)
CO/C(C)=C\C(C)(C)C: 0.7
CO/C(C)=C/C(C)(C)C: 0.0

C8H12F2O (±0.5 kcal/mol):

C=C[C@H](CF)OC/C=C/CF: 3.4
COC/C=C/[C@H]1C[C@@H]1C(F)F: 0.9
COC[C@H]1C[C@@H]1/C=C/C(F)F: 0.0

C10H7N3O3 (±0.3 kcal/mol):

N#Cc1ccc([C@H]2NC(=O)[C@H]2[N+](=O)[O-])cc1: 0.9
N#Cc1ccc([C@H]2NC(=O)[C@@H]2[N+](=O)[O-])cc1: 0.0

C8H6F3NO (±0.2 kcal/mol):

FC(F)(F)/N=C\C=C/c1ccco1: 5.1
FC(F)(F)/N=C\C=C\c1ccco1: 2.3
FC(F)(F)/N=C/C=C\c1ccco1: 1.3
FC(F)(F)/N=C/C=C/c1ccco1: 0.0

C9H10 (±0.19 kcal/mol):

C=C/C=C\C=C\C#CC: 1.7
C=C/C=C\C=C/C#CC: 1.7
C=C/C=C/C=C/C#CC: 0.2
C=C/C=C/C=C\C#CC: 0.0

C9H15N7O2 (±0.8 kcal/mol):

CCN(O)[C@H]1CCc2nnc(N(N)/C=N/O)nc21: 22.9
CN(c1ncn[nH]1)[C@]1(/C=N/O)CCN[C@@H]1/C=N/O: 0.0

C5H10OSi (±0.17 kcal/mol):

C=C/C=C\OC[SiH3]: 1.5
C=C/C=C/OC[SiH3]: 0.0

C5H6O5 (±0.5 kcal/mol):

O=CCC(=O)[C@H](O)C(=O)O: 23.2
O=C1O[C@H](C(=O)O)C[C@H]1O: 10.9
O=C(O)CC(=O)CC(=O)O: 0.0